## Calculated conformers of CS(=O)(=O)C(=N)CS (isolated molecules, atoms numbered as in the SMILES, hydrogens last, machine-learned potential, ±0.4 kJ/mol)

conformer: shape | relative energy (kJ/mol)
1: C1-S2-C5-N6 3°; S2-C5-C7-S8 -176°; C5-C7-S8-H15 77° | 0.00
2: C1-S2-C5-N6 -110°; S2-C5-C7-S8 -86°; C5-C7-S8-H15 -60°; hydrogen bond N6-H···O3 2.21 Å | 3.27
3: C1-S2-C5-N6 -93°; S2-C5-C7-S8 -62°; C5-C7-S8-H15 84° | 6.10

15
CS(=O)(=O)C(=N)CS conformer 1, 0.00 kJ/mol
C -0.656 -0.828 -2.157
S -1.131 -0.089 -0.634
O -2.016 -0.975 0.066
O -1.525 1.269 -0.870
C 0.384 -0.025 0.323
N 1.448 -0.416 -0.230
C 0.155 0.507 1.718
S 1.664 0.700 2.685
H -0.278 -1.826 -1.967
H -1.574 -0.860 -2.740
H 0.093 -0.207 -2.638
H 2.227 -0.325 0.430
H -0.477 -0.198 2.257
H -0.393 1.446 1.663
H 2.079 1.826 2.094

15
CS(=O)(=O)C(=N)CS conformer 2, 3.27 kJ/mol
C 0.843 1.424 1.004
S 0.912 0.767 -0.631
O 2.274 0.401 -0.897
O 0.198 1.649 -1.509
C -0.012 -0.799 -0.593
N 0.618 -1.889 -0.698
C -1.505 -0.733 -0.541
S -2.120 -0.581 1.162
H 1.279 0.704 1.691
H 1.443 2.331 0.967
H -0.186 1.645 1.264
H 1.624 -1.710 -0.743
H -1.865 0.149 -1.067
H -1.910 -1.627 -1.005
H -1.593 -1.732 1.595

15
CS(=O)(=O)C(=N)CS conformer 3, 6.10 kJ/mol
C -0.552 1.679 0.743
S -0.754 0.631 -0.662
O -0.660 1.460 -1.829
O -1.888 -0.224 -0.449
C 0.724 -0.428 -0.677
N 1.733 -0.083 -1.354
C 0.641 -1.744 0.033
S 0.322 -1.633 1.817
H 0.359 2.257 0.616
H -0.516 1.073 1.643
H -1.422 2.333 0.740
H 1.561 0.808 -1.825
H 1.599 -2.243 -0.091
H -0.139 -2.353 -0.418
H -1.008 -1.532 1.713